## Computed conformers (isolated molecules, atoms numbered as in the SMILES, hydrogens last, machine-learned potential, ±0.4 kJ/mol)

### N=C(CC=O)CC(=O)O

conformer: shape | energy above the lowest (kJ/mol)
- 1: N1-C2-C3-C4 8°; C2-C3-C4-O5 -7°; N1-C2-C6-C7 14°; C2-C6-C7-O8 167°; C6-C7-O9-H16 5°; hydrogen bond N1-H···O5 2.02 Å; hydrogen bond O9-H···N1 1.71 Å | 0.0
- 2: N1-C2-C3-C4 -118°; C2-C3-C4-O5 -3°; N1-C2-C6-C7 -120°; C2-C6-C7-O8 -13°; C6-C7-O9-H16 179° | 0.6
- 3: N1-C2-C3-C4 -131°; C2-C3-C4-O5 0°; N1-C2-C6-C7 -132°; C2-C6-C7-O8 -3°; C6-C7-O9-H16 180° | 1.6
- 4: N1-C2-C3-C4 55°; C2-C3-C4-O5 -86°; N1-C2-C6-C7 -117°; C2-C6-C7-O8 -2°; C6-C7-O9-H16 -179° | 2.7
- 5: N1-C2-C3-C4 -1°; C2-C3-C4-O5 -2°; N1-C2-C6-C7 -113°; C2-C6-C7-O8 -12°; C6-C7-O9-H16 180°; hydrogen bond N1-H···O5 2.05 Å | 4.9

### N#C/C=C/[C@H]1C[C@H]1c1ccc([N+](=O)[O-])cc1

- 1: C3-C4-C5-C6 147°; C6-C7-C8-C9 141°; C10-C11-N12-O13 -1° | 0.0
- 2: C3-C4-C5-C6 145°; C6-C7-C8-C9 164°; C10-C11-N12-O13 -179° | 0.4
- 3: C3-C4-C5-C6 7°; C6-C7-C8-C9 -29°; C10-C11-N12-O13 -177° | 6.5

### N#C/C=C/[C@H]1C[C@@H]1c1ccc([N+](=O)[O-])cc1

- 1: C3-C4-C5-C6 13°; C6-C7-C8-C9 -32°; C10-C11-N12-O13 180° | 0.0
- 2: C3-C4-C5-C6 -90°; C6-C7-C8-C9 147°; C10-C11-N12-O13 0° | 2.7
- 3: C3-C4-C5-C6 11°; C6-C7-C8-C9 -130°; C10-C11-N12-O13 179° | 5.7
- 4: C3-C4-C5-C6 -87°; C6-C7-C8-C9 -127°; C10-C11-N12-O13 -180° | 6.0
- 5: C3-C4-C5-C6 14°; C6-C7-C8-C9 -117°; C10-C11-N12-O13 1° | 6.1